# Computed bonds broken and formed (gas phase, 298.15 K, bond dissociation enthalpies in kJ/mol, ±2 kJ/mol)

CS(=O)(=O)CCCBr + ClCl (chlorine) -> Cl (hydrogen chloride) + CS(=O)(=O)CCC(Cl)Br
Broken: H-C in CS(=O)(=O)CCCBr 416, Cl-Cl in ClCl (chlorine) 242
Formed: H-Cl in Cl (hydrogen chloride) 431, C-Cl in CS(=O)(=O)CCC(Cl)Br 337
ΔH = 658 - 768 = -110 kJ/mol